Geometry (computed, gas phase, Å, at the energy minimum)

44
C12H22N6O3S
H 1.4974 -3.5590 -1.0486
H 0.8380 -2.1108 2.5507
C -2.3801 -1.6010 1.8072
C -0.3897 -1.2246 0.3945
H -2.0266 -2.0433 -0.7394
C 1.4425 1.4355 1.0104
C -0.9351 -2.1744 -0.6893
H -0.3541 0.8555 1.9754
H -0.3930 -3.3810 2.3717
O -1.0249 2.6430 -1.5520
H -1.6839 -0.3588 -2.5153
H 0.6868 -1.4070 0.4667
H -2.8938 -0.8686 1.1858
H 1.9922 0.5059 0.8764
H 1.4524 6.4059 -0.9082
H -2.6960 -1.4388 2.8380
N 1.2563 4.1743 1.1640
C -0.5903 0.2457 -0.0529
N 1.1437 5.4459 0.8532
C -0.0587 1.2307 0.9958
C 1.0337 -4.0889 -0.2208
O 1.8865 2.2589 -0.0961
C 1.6443 3.5552 0.0278
N 1.4597 5.5300 -0.4157
N 1.7807 4.3825 -1.0020
H 0.4782 3.0588 -3.2062
C 0.0007 0.4512 -1.4498
H 1.7592 1.9038 1.9396
C -0.6014 -0.5437 -2.4367
H -0.5550 -2.1439 3.6283
H -0.1586 -0.4097 -3.4221
C -0.2303 -2.3212 2.6018
H -2.7081 -2.6058 1.5092
C -0.2143 1.8516 -1.9642
H 1.4090 -3.7127 0.7282
H -0.6061 -2.5765 -2.6398
H 1.0776 0.2758 -1.4390
N -0.9457 -1.4146 1.7266
O 0.6096 2.1263 -2.9911
S -0.7598 -3.9387 -0.3297
H -1.6682 0.4220 -0.1347
H 1.2604 -5.1495 -0.2963
N -0.2984 -1.8860 -1.9662
H -0.5366 2.2001 0.8646
SMILES: CS[C@@H]1NC[C@@H](C(=O)O)[C@H](CCOc2nn[nH]n2)[C@H]1N(C)C

31
C9H16N6
H 0.4150 -2.4874 -0.8059
N 4.7859 2.4093 0.6493
C -2.4597 -3.0290 -0.6836
H -3.6091 -0.0201 0.1480
N 3.1424 0.3296 0.2072
N -2.4002 -1.7242 -0.0435
H -3.6462 -0.7513 -1.4711
C -3.5895 -0.9642 -0.3915
H -1.6032 1.1528 -0.3031
H 1.2274 3.7161 0.2227
H -3.3725 -3.5366 -0.3783
C -1.0700 0.3692 0.2375
C -1.1980 -1.0127 -0.4415
H -2.4573 -2.9518 -1.7824
N 0.6707 2.9888 0.6462
H 4.9240 1.4318 0.8931
N 2.3926 -0.7812 0.0282
H 5.1590 2.5074 -0.2861
C 0.4128 0.5809 0.2758
H -0.3099 3.0943 0.4432
C 1.0894 -0.6354 0.0832
H -0.0423 -2.2621 0.8888
H -1.4830 0.3153 1.2493
C 0.0985 -1.7535 -0.0690
N 3.3862 2.6270 0.5501
C 1.1651 1.7123 0.4283
H -1.1944 -0.8488 -1.5350
H -4.4736 -1.5323 -0.1092
H 3.0820 3.1962 1.3276
H -1.6133 -3.6390 -0.3792
C 2.5712 1.4985 0.4011
SMILES: CN(C)[C@@H]1Cc2nnc(NN)c(N)c2C1